Relaxed molecules: calculated positions (Å); atoms in no particular order

Positions:
H1 -1.45 1.88 -0.90
C2 -1.03 2.38 -1.77
C3 -0.22 -0.73 3.59
H4 1.56 -0.25 -2.18
H5 1.53 -1.01 2.38
H6 -1.25 -1.39 1.05
H7 -1.73 -1.39 -2.77
H8 -1.58 2.14 -2.67
H9 -1.65 -1.16 -4.61
H10 -0.09 -0.37 5.69
H11 1.49 -0.40 0.05
C12 -0.13 -0.24 -3.50
C13 0.45 -0.68 0.05
C14 0.57 -0.63 4.86
C15 -0.19 -1.16 1.11
S16 0.65 1.87 -1.95
C17 0.50 -1.38 2.41
H18 0.57 -2.44 2.66
H19 1.09 -1.56 5.08
O20 1.32 2.08 -0.71
O21 1.18 2.41 -3.17
H22 0.37 0.19 -4.36
H23 1.33 0.14 4.75
C24 -1.23 -0.97 -3.63
O25 -0.22 -0.50 -1.14
H26 -0.99 3.45 -1.61
O27 -1.36 -0.34 3.50
C28 0.51 0.07 -2.19

Bonds of each atom but hydrogen, with their lengths:
C2: H1 1.09, H8 1.08, S16 1.76, H26 1.08
C3: C14 1.50, C17 1.53, O27 1.21
C12: H22 1.08, C24 1.33, C28 1.49
C13: H11 1.08, C15 1.33, O25 1.38
C14: C3 1.50, H10 1.09, H19 1.09, H23 1.09
C15: H6 1.09, C13 1.33, C17 1.49
S16: C2 1.76, O20 1.42, O21 1.44, C28 1.82
C17: C3 1.53, H5 1.09, C15 1.49, H18 1.09
O20: S16 1.42
O21: S16 1.44
C24: H7 1.08, H9 1.08, C12 1.33
O25: C13 1.38, C28 1.40
O27: C3 1.21
C28: H4 1.10, C12 1.49, S16 1.82, O25 1.40

Double bonds: C3=O27, C12=C24, C13=C15, S16=O20, S16=O21

C28 [C@H]: H4, O25, S16 anticlockwise seen from C12
C13=C15 E: O25 and C17 on opposite sides

SMILES: C=C[C@H](O/C=C/CC(C)=O)S(C)(=O)=O

Atoms in the order of the SMILES: C24, C12, C28, O25, C13, C15, C17, C3, C14, O27, S16, C2, O20, O21


Positions:
C1 0.86 -0.50 -0.10
O2 1.60 -2.65 0.66
C3 -0.50 1.58 -0.32
C4 0.61 -2.84 1.66
H5 0.56 -2.04 -1.12
C6 1.96 -1.29 0.53
H7 2.84 -1.28 -0.11
H8 2.23 -0.85 1.50
S9 -0.83 3.13 0.38
H10 1.04 1.14 1.14
H11 -2.56 4.42 -0.75
C12 -1.31 1.37 -1.42
C13 -2.18 2.46 -1.68
H14 -2.89 2.49 -2.49
C15 -2.03 3.48 -0.78
H16 0.38 -3.90 1.68
H17 1.00 -2.54 2.64
O18 0.27 -1.12 -1.15
H19 -0.29 -2.27 1.45
H20 -1.27 0.47 -2.00
C21 0.51 0.74 0.29

Bonds of each atom but hydrogen, with their lengths:
C1: C6 1.49, O18 1.35, C21 1.35
O2: C4 1.42, C6 1.41
C3: S9 1.73, C12 1.38, C21 1.45
C4: O2 1.42, H16 1.08, H17 1.10, H19 1.09
C6: C1 1.49, O2 1.41, H7 1.09, H8 1.10
S9: C3 1.73, C15 1.71
C12: C3 1.38, C13 1.42, H20 1.07
C13: C12 1.42, H14 1.08, C15 1.37
C15: S9 1.71, H11 1.08, C13 1.37
O18: C1 1.35, H5 0.97
C21: C1 1.35, C3 1.45, H10 1.08

Double bond: C1=C21
Aromatic bonds: C3:S9, C3:C12, S9:C15, C12:C13, C13:C15

C1=C21 Z: O18 and C3 on the same side

SMILES: COC/C(O)=C/c1cccs1

Atoms in the order of the SMILES: C4, O2, C6, C1, O18, C21, C3, C12, C13, C15, S9